**Conformers, computed (isolated molecules, atoms numbered as in the SMILES, hydrogens last, ±0.4 kJ/mol)**

**C#CC[C@H](CC#N)CC=O**

conformer	shape	ΔE (kJ/mol)
1	C2-C3-C4-C5 -174°; C3-C4-C5-C6 -63°; C3-C4-C8-C9 -169°; C4-C8-C9-O10 2°	0.0
2	C2-C3-C4-C5 -60°; C3-C4-C5-C6 -65°; C3-C4-C8-C9 -169°; C4-C8-C9-O10 3°	0.0
3	C2-C3-C4-C5 62°; C3-C4-C5-C6 176°; C3-C4-C8-C9 -69°; C4-C8-C9-O10 -3°	0.7
4	C2-C3-C4-C5 63°; C3-C4-C5-C6 60°; C3-C4-C8-C9 -167°; C4-C8-C9-O10 2°	2.5
5	C2-C3-C4-C5 -177°; C3-C4-C5-C6 179°; C3-C4-C8-C9 63°; C4-C8-C9-O10 0°	3.6

**C=C/C=C/P(C)C**

conformer	shape	ΔE (kJ/mol)
1	C1-C2-C3-C4 -180°; C3-C4-P5-C6 -130°	0.0
2	C1-C2-C3-C4 -180°; C3-C4-P5-C6 -51°	11.9
3	C1-C2-C3-C4 -32°; C3-C4-P5-C6 134°	12.2
4	C1-C2-C3-C4 33°; C3-C4-P5-C6 -49°	24.9

**C=C/C=C\P(C)C**

conformer	shape	ΔE (kJ/mol)
1	C1-C2-C3-C4 -180°; C3-C4-P5-C6 -131°	0.0
2	C1-C2-C3-C4 -37°; C3-C4-P5-C6 -152°	16.6
3	C1-C2-C3-C4 -180°; C3-C4-P5-C6 -52°	19.7

**O=C(O)C/C(=N\O)c1ccccc1**

conformer	shape	ΔE (kJ/mol)
1	O1-C2-O3-H14 178°; O1-C2-C4-C5 -114°; C2-C4-C5-N6 -84°; C5-N6-O7-H17 -180°; C4-C5-C8-C9 -26°; hydrogen bond O3-H···O7 1.87 Å	0.0
2	O1-C2-O3-H14 0°; O1-C2-C4-C5 -23°; C2-C4-C5-N6 -80°; C5-N6-O7-H17 179°; C4-C5-C8-C9 -30°	1.6
3	O1-C2-O3-H14 1°; O1-C2-C4-C5 -132°; C2-C4-C5-N6 -123°; C5-N6-O7-H17 -179°; C4-C5-C8-C9 -165°	2.5
4	O1-C2-O3-H14 -1°; O1-C2-C4-C5 -23°; C2-C4-C5-N6 110°; C5-N6-O7-H17 -180°; C4-C5-C8-C9 -6°	4.0
5	O1-C2-O3-H14 0°; O1-C2-C4-C5 -14°; C2-C4-C5-N6 -75°; C5-N6-O7-H17 180°; C4-C5-C8-C9 -146°	4.5

**C[C@H]1COC[C@@](/N=C/c2cc(Cl)cc(Cl)c2)(N(C)c2c[nH]nn2)C1**

conformer	shape	ΔE (kJ/mol)
1	C5-C6-N7-C8 -7°; N7-C8-C9-C10 5°; C5-C6-N17-C18 -67°; C6-N17-C19-C20 79°; C1 on C2 equatorial; N7 on C6 axial; N17 on C6 equatorial	0.0
2	C5-C6-N7-C8 98°; N7-C8-C9-C10 -179°; C5-C6-N17-C18 169°; C6-N17-C19-C20 -106°; C1 on C2 equatorial; N7 on C6 axial; N17 on C6 equatorial	4.7
3	C5-C6-N7-C8 -13°; N7-C8-C9-C10 -1°; C5-C6-N17-C18 -137°; C6-N17-C19-C20 143°; C1 on C2 equatorial; N7 on C6 axial; N17 on C6 equatorial	5.8
4	C5-C6-N7-C8 -10°; N7-C8-C9-C10 -2°; C5-C6-N17-C18 174°; C6-N17-C19-C20 -115°; C1 on C2 equatorial; N7 on C6 axial; N17 on C6 equatorial	6.9
5	C5-C6-N7-C8 90°; N7-C8-C9-C10 1°; C5-C6-N17-C18 44°; C6-N17-C19-C20 27°	9.1

**C[C@H]1COC[C@@](/N=C\c2cc(Cl)cc(Cl)c2)(N(C)c2c[nH]nn2)C1**

conformer	shape	ΔE (kJ/mol)
1	C5-C6-N7-C8 145°; N7-C8-C9-C10 54°; C5-C6-N17-C18 -52°; C6-N17-C19-C20 112°; C1 on C2 equatorial; N7 on C6 axial; N17 on C6 equatorial	0.0
2	C5-C6-N7-C8 143°; N7-C8-C9-C10 -128°; C5-C6-N17-C18 -51°; C6-N17-C19-C20 -141°; C1 on C2 equatorial; N7 on C6 axial; N17 on C6 equatorial	2.2
3	C5-C6-N7-C8 97°; N7-C8-C9-C10 115°; C5-C6-N17-C18 167°; C6-N17-C19-C20 146°; C1 on C2 equatorial; N7 on C6 axial; N17 on C6 equatorial	3.2
4	C5-C6-N7-C8 97°; N7-C8-C9-C10 -73°; C5-C6-N17-C18 33°; C6-N17-C19-C20 -161°	4.6